## Reaction energies (computed, gas phase, 298.15 K, ±0.6 kcal/mol)

{"reaction": "CCCc1ccnnn1 + O[N+](=O)[O-] ⇌ CCCc1nnncc1[N+](=O)[O-] + O", "heat_of_reaction_kcal_per_mol": -22.9}
{"reaction": "CCCc1ccnnn1 + C ⇌ CCC + Cc1ccnnn1", "heat_of_reaction_kcal_per_mol": 3.0}
{"reaction": "CCCc1ccnnn1 + O[N+](=O)[O-] ⇌ CCCc1cc([N+](=O)[O-])nnn1 + O", "heat_of_reaction_kcal_per_mol": -24.1}
{"reaction": "CCCc1ccnnn1 + ClCl ⇌ CCCc1nnncc1Cl + Cl", "heat_of_reaction_kcal_per_mol": -28.2}
{"reaction": "CCCc1nc(F)no1 + C ⇌ CCC + Cc1nc(F)no1", "heat_of_reaction_kcal_per_mol": 2.8}
{"reaction": "CCCc1nc(F)no1 + ClCl ⇌ CCC(Cl)c1nc(F)no1 + Cl", "heat_of_reaction_kcal_per_mol": -25.7}
{"reaction": "CCCc1nc(F)no1 + ClCl ⇌ Fc1noc(CCCCl)n1 + Cl", "heat_of_reaction_kcal_per_mol": -28.6}
{"reaction": "CCCc1nn[nH]n1 + ClCl ⇌ CC(Cl)Cc1nn[nH]n1 + Cl", "heat_of_reaction_kcal_per_mol": -31.1}
{"reaction": "CCCc1nn[nH]n1 + ClCl ⇌ ClCCCc1nn[nH]n1 + Cl", "heat_of_reaction_kcal_per_mol": -28.7}
{"reaction": "CCCc1nn[nH]n1 + C ⇌ CC + CCc1nn[nH]n1", "heat_of_reaction_kcal_per_mol": 2.9}
{"reaction": "CCCn1ncnn1 + C ⇌ CCC + Cn1ncnn1", "heat_of_reaction_kcal_per_mol": 5.4}
{"reaction": "CCCn1ncnn1 + C ⇌ CC + CCn1ncnn1", "heat_of_reaction_kcal_per_mol": 3.2}
{"reaction": "CCCn1ncnn1 + ClCl ⇌ CC(Cl)Cn1ncnn1 + Cl", "heat_of_reaction_kcal_per_mol": -29.6}
{"reaction": "CCCn1ncnn1 + ClCl ⇌ CCC(Cl)n1ncnn1 + Cl", "heat_of_reaction_kcal_per_mol": -26.9}
{"reaction": "CCN(C)C1CCCC1 + ClCl ⇌ CCN(CCl)C1CCCC1 + Cl", "heat_of_reaction_kcal_per_mol": -35.6}
{"reaction": "CCN(C)C1CCCC1 + C ⇌ CC + CN(C)C1CCCC1", "heat_of_reaction_kcal_per_mol": 2.9}
{"reaction": "CCN(C)C1CCCC1 + ClCl ⇌ CN(CCCl)C1CCCC1 + Cl", "heat_of_reaction_kcal_per_mol": -28.1}
{"reaction": "CCN(C)c1cnsc1 + O[N+](=O)[O-] ⇌ CCN(C)c1csnc1[N+](=O)[O-] + O", "heat_of_reaction_kcal_per_mol": -24.1}
{"reaction": "CCN(C)c1cnsc1 + ClCl ⇌ CCN(CCl)c1cnsc1 + Cl", "heat_of_reaction_kcal_per_mol": -33.4}
{"reaction": "CCN(C)c1cnsc1 + ClCl ⇌ CCN(C)c1csnc1Cl + Cl", "heat_of_reaction_kcal_per_mol": -29.0}
{"reaction": "CCN(C)c1cnsc1 + ClCl ⇌ CN(CCCl)c1cnsc1 + Cl", "heat_of_reaction_kcal_per_mol": -28.4}